Calculated conformers (gas phase, atoms numbered as in the SMILES, hydrogens last, ±0.4 kJ/mol)

F[C@H]1C=CCC[C@@H]1[SiH3]:

conformer	shape	energy above the lowest (kJ/mol)
1	differs in other angles	0.00
2	differs in other angles	0.28

N#CC[C@H](CO)Cc1ccc(C#N)cc1:

conformer	shape	energy above the lowest (kJ/mol)
1	C2-C3-C4-C5 66°; C3-C4-C5-O6 174°; C4-C5-O6-H21 176°; C3-C4-C7-C8 -58°; C4-C7-C8-C9 -76°	0.00
2	C2-C3-C4-C5 -178°; C3-C4-C5-O6 -178°; C4-C5-O6-H21 -73°; C3-C4-C7-C8 60°; C4-C7-C8-C9 -94°	1.42
3	C2-C3-C4-C5 -60°; C3-C4-C5-O6 -61°; C4-C5-O6-H21 170°; C3-C4-C7-C8 -62°; C4-C7-C8-C9 108°	1.52
4	C2-C3-C4-C5 -175°; C3-C4-C5-O6 58°; C4-C5-O6-H21 173°; C3-C4-C7-C8 -174°; C4-C7-C8-C9 -108°	2.89

CC(=O)Nc1cnccc1C(F)(F)F:

conformer	shape	energy above the lowest (kJ/mol)
1	C1-C2-N4-C5 -178°; C2-N4-C5-C6 -2°; C9-C10-C11-F12 -58°	0.00
2	C1-C2-N4-C5 1°; C2-N4-C5-C6 -53°; C9-C10-C11-F12 -123°	1.15
3	C1-C2-N4-C5 -171°; C2-N4-C5-C6 120°; C9-C10-C11-F12 40°	7.28

CC/C=N/OC(=O)CCCl:

conformer	shape	energy above the lowest (kJ/mol)
1	C1-C2-C3-N4 117°; C3-N4-O5-C6 178°; N4-O5-C6-O7 180°; O5-C6-C8-C9 -179°; C6-C8-C9-Cl10 180°	0.00
2	C1-C2-C3-N4 1°; C3-N4-O5-C6 -175°; N4-O5-C6-O7 2°; O5-C6-C8-C9 -177°; C6-C8-C9-Cl10 -180°	0.63
3	C1-C2-C3-N4 -117°; C3-N4-O5-C6 -178°; N4-O5-C6-O7 1°; O5-C6-C8-C9 -180°; C6-C8-C9-Cl10 180°	1.20
4	C1-C2-C3-N4 119°; C3-N4-O5-C6 -168°; N4-O5-C6-O7 4°; O5-C6-C8-C9 -144°; C6-C8-C9-Cl10 70°	2.46
5	C1-C2-C3-N4 -1°; C3-N4-O5-C6 178°; N4-O5-C6-O7 176°; O5-C6-C8-C9 -170°; C6-C8-C9-Cl10 75°	3.50